Conformers, computed (isolated molecules, atoms numbered as in the SMILES, hydrogens last, machine-learned potential, ±0.1 kcal/mol):

C=CO[C@@H](/C=C\c1ccc([N+](=O)[O-])cc1)B(O)O:

| conformer | shape | ΔE (kcal/mol) |
| --- | --- | --- |
| 1 | C1-C2-O3-C4 -1°; C2-O3-C4-C5 71°; O3-C4-C5-C6 19°; C5-C6-C7-C8 -130°; C9-C10-N11-O12 179° | 0.00 |
| 2 | C1-C2-O3-C4 -159°; C2-O3-C4-C5 67°; O3-C4-C5-C6 21°; C5-C6-C7-C8 46°; C9-C10-N11-O12 179° | 0.67 |
| 3 | C1-C2-O3-C4 -3°; C2-O3-C4-C5 73°; O3-C4-C5-C6 -164°; C5-C6-C7-C8 50°; C9-C10-N11-O12 -178° | 1.53 |
| 4 | C1-C2-O3-C4 -180°; C2-O3-C4-C5 68°; O3-C4-C5-C6 -146°; C5-C6-C7-C8 -117°; C9-C10-N11-O12 -1° | 1.86 |
| 5 | C1-C2-O3-C4 -4°; C2-O3-C4-C5 176°; O3-C4-C5-C6 -136°; C5-C6-C7-C8 144°; C9-C10-N11-O12 179° | 3.81 |

O=C(/C=C/[C@@H](O)S)c1ccc(C(F)(F)F)cc1:

| conformer | shape | ΔE (kcal/mol) |
| --- | --- | --- |
| 1 | O1-C2-C3-C4 11°; C3-C4-C5-O6 -7°; C4-C5-O6-H21 166°; C4-C5-S7-H22 -54°; O1-C2-C8-C9 15° | 0.00 |
| 2 | O1-C2-C3-C4 9°; C3-C4-C5-O6 1°; C4-C5-O6-H21 78°; C4-C5-S7-H22 170°; O1-C2-C8-C9 -162° | 1.07 |
| 3 | O1-C2-C3-C4 -152°; C3-C4-C5-O6 1°; C4-C5-O6-H21 73°; C4-C5-S7-H22 171°; O1-C2-C8-C9 31° | 1.85 |
| 4 | O1-C2-C3-C4 7°; C3-C4-C5-O6 131°; C4-C5-O6-H21 168°; C4-C5-S7-H22 -56°; O1-C2-C8-C9 18° | 1.92 |
| 5 | O1-C2-C3-C4 -152°; C3-C4-C5-O6 130°; C4-C5-O6-H21 167°; C4-C5-S7-H22 -55°; O1-C2-C8-C9 31° | 2.12 |

O=C(/C=C\[C@@H](O)S)c1ccc(C(F)(F)F)cc1:

| conformer | shape | ΔE (kcal/mol) |
| --- | --- | --- |
| 1 | O1-C2-C3-C4 -17°; C3-C4-C5-O6 -32°; C4-C5-O6-H21 60°; C4-C5-S7-H22 -58°; O1-C2-C8-C9 -19°; hydrogen bond O6-H···O1 1.81 Å | 0.00 |
| 2 | O1-C2-C3-C4 18°; C3-C4-C5-O6 -49°; C4-C5-O6-H21 54°; C4-C5-S7-H22 169°; O1-C2-C8-C9 -157°; hydrogen bond O6-H···O1 1.76 Å | 0.90 |
| 3 | O1-C2-C3-C4 22°; C3-C4-C5-O6 149°; C4-C5-O6-H21 178°; C4-C5-S7-H22 82°; O1-C2-C8-C9 -163° | 1.03 |
| 4 | O1-C2-C3-C4 19°; C3-C4-C5-O6 150°; C4-C5-O6-H21 178°; C4-C5-S7-H22 83°; O1-C2-C8-C9 15° | 1.05 |
| 5 | O1-C2-C3-C4 15°; C3-C4-C5-O6 146°; C4-C5-O6-H21 172°; C4-C5-S7-H22 -62°; O1-C2-C8-C9 -161° | 1.24 |

O=[N+]([O-])c1ccc([C@@H]2N[C@@H]2C(F)F)cc1:

| conformer | shape | ΔE (kcal/mol) |
| --- | --- | --- |
| 1 | O1-N2-C4-C5 -1°; C6-C7-C8-N9 171°; N9-C10-C11-F12 88° | 0.00 |
| 2 | O1-N2-C4-C5 179°; C6-C7-C8-N9 152°; N9-C10-C11-F12 94° | 4.10 |

O=[N+]([O-])c1ccc([C@@H]2N[C@H]2C(F)F)cc1:

| conformer | shape | ΔE (kcal/mol) |
| --- | --- | --- |
| 1 | O1-N2-C4-C5 -180°; C6-C7-C8-N9 -170°; N9-C10-C11-F12 154° | 0.00 |
| 2 | O1-N2-C4-C5 0°; C6-C7-C8-N9 122°; N9-C10-C11-F12 -89° | 1.98 |
| 3 | O1-N2-C4-C5 180°; C6-C7-C8-N9 122°; N9-C10-C11-F12 42° | 4.08 |

OCCc1ncc(OC(F)(F)F)nn1:

| conformer | shape | ΔE (kcal/mol) |
| --- | --- | --- |
| 1 | H15-O1-C2-C3 -68°; O1-C2-C3-C4 66°; C2-C3-C4-N5 170°; C6-C7-O8-C9 179°; C7-O8-C9-F10 180°; hydrogen bond O1-H···N14 2.17 Å | 0.00 |
| 2 | H15-O1-C2-C3 55°; O1-C2-C3-C4 -73°; C2-C3-C4-N5 41°; C6-C7-O8-C9 -176°; C7-O8-C9-F10 179°; hydrogen bond O1-H···N5 2.12 Å | 0.98 |
| 3 | H15-O1-C2-C3 54°; O1-C2-C3-C4 54°; C2-C3-C4-N5 70°; C6-C7-O8-C9 -178°; C7-O8-C9-F10 -63° | 1.87 |
| 4 | H15-O1-C2-C3 172°; O1-C2-C3-C4 -61°; C2-C3-C4-N5 120°; C6-C7-O8-C9 178°; C7-O8-C9-F10 -60° | 2.38 |
| 5 | H15-O1-C2-C3 -179°; O1-C2-C3-C4 -177°; C2-C3-C4-N5 77°; C6-C7-O8-C9 -175°; C7-O8-C9-F10 60° | 2.74 |